Enthalpies of homolysis (calculated, isolated molecules, 298.15 K, some bonds left out, machine-learned potential, ±0.7 kcal/mol)

CNCN(C)c1cccc(NS(=O)(=O)C2SCCCS2)c1:

bond,radicals formed,enthalpy of homolysis (kcal/mol)
C-H,CNCN(C)c1cc[c]c(NS(=O)(=O)C2SCCCS2)c1 + hydrogen atom ([H]),114.9
C-H,CNCN(C)c1[c]ccc(NS(=O)(=O)C2SCCCS2)c1 + hydrogen atom ([H]),112.7
C-H,CNCN(C)c1c[c]cc(NS(=O)(=O)C2SCCCS2)c1 + hydrogen atom ([H]),112.4
C-H,CNCN(C)c1[c]c(NS(=O)(=O)C2SCCCS2)ccc1 + hydrogen atom ([H]),111.9
C-N,CNCN(C)c1c[c]ccc1 + [NH]S(=O)(=O)C1SCCCS1,109.6
C-N,C[N]CNC + O=S(=O)(Nc1c[c]ccc1)C1SCCCS1,97.9
N-H,C[N]CN(C)c1cccc(NS(=O)(=O)C2SCCCS2)c1 + hydrogen atom ([H]),97.5
C-H,CNCN(C)c1cccc(NS(=O)(=O)C2SC[CH]CS2)c1 + hydrogen atom ([H]),96.9
N-H,CNCN(C)c1cccc([N]S(=O)(=O)C2SCCCS2)c1 + hydrogen atom ([H]),95.9
C-H,CNCN(C)c1cccc(NS(=O)(=O)C2S[CH]CCS2)c1 + hydrogen atom ([H]),95.1
C-H,[CH2]N(CNC)c1cccc(NS(=O)(=O)C2SCCCS2)c1 + hydrogen atom ([H]),93.5
C-H,CN[CH]N(C)c1cccc(NS(=O)(=O)C2SCCCS2)c1 + hydrogen atom ([H]),93.2
C-H,[CH2]NCN(C)c1cccc(NS(=O)(=O)C2SCCCS2)c1 + hydrogen atom ([H]),92.3
C-N,methyl radical ([CH3]) + CN(C[NH])c1cccc(NS(=O)(=O)C2SCCCS2)c1,85.3
C-N,C[NH] + [CH2]N(C)c1cccc(NS(=O)(=O)C2SCCCS2)c1,77.0
C-N,CNC[N]c1cccc(NS(=O)(=O)C2SCCCS2)c1 + methyl radical ([CH3]),75.1
C-N,[CH2]NC + C[N]c1cccc(NS(=O)(=O)C2SCCCS2)c1,69.0
N-S,CNCN(C)c1cccc([NH])c1 + O=[S](=O)C1SCCCS1,63.8
C-S,CNCN(C)c1cccc(N[S](=O)=O)c1 + [CH]1SCCCS1,63.5

CNCN(CCCc1ncc2c(n1)CCC2)c1nnc(C(C)C)[nH]1:

bond,radicals formed,enthalpy of homolysis (kcal/mol)
C-N,CNC[N]CCCc1ncc2c(n1)CCC2 + CC(C)c1nn[c][nH]1,112.6
C-C,CNCN(CCCc1ncc2c(n1)CCC2)c1nn[c][nH]1 + isopropyl radical (C[CH]C),109.2
C-C,[CH2]CCN(CNC)c1nnc(C(C)C)[nH]1 + [c]1ncc2c(n1)CCC2,109.1
C-H,CNCN(CCCc1n[c]c2c(n1)CCC2)c1nnc(C(C)C)[nH]1 + hydrogen atom ([H]),106.2
C-H,[CH2]C(C)c1nnc(N(CCCc2ncc3c(n2)CCC3)CNC)[nH]1 + hydrogen atom ([H]),102.6
C-H,CNCN(C[CH]Cc1ncc2c(n1)CCC2)c1nnc(C(C)C)[nH]1 + hydrogen atom ([H]),99.7
C-H,CNCN(CCCc1ncc2c(n1)C[CH]C2)c1nnc(C(C)C)[nH]1 + hydrogen atom ([H]),97.3
N-H,C[N]CN(CCCc1ncc2c(n1)CCC2)c1nnc(C(C)C)[nH]1 + hydrogen atom ([H]),96.6
C-H,CNCN([CH]CCc1ncc2c(n1)CCC2)c1nnc(C(C)C)[nH]1 + hydrogen atom ([H]),95.9
C-H,CNCN(CC[CH]c1ncc2c(n1)CCC2)c1nnc(C(C)C)[nH]1 + hydrogen atom ([H]),93.3
C-H,CN[CH]N(CCCc1ncc2c(n1)CCC2)c1nnc(C(C)C)[nH]1 + hydrogen atom ([H]),92.8
C-H,[CH2]NCN(CCCc1ncc2c(n1)CCC2)c1nnc(C(C)C)[nH]1 + hydrogen atom ([H]),92.2
C-C,[CH2]N(CNC)c1nnc(C(C)C)[nH]1 + [CH2]Cc1ncc2c(n1)CCC2,89.5
C-H,CNCN(CCCc1ncc2c(n1)[CH]CC2)c1nnc(C(C)C)[nH]1 + hydrogen atom ([H]),88.2
C-H,CNCN(CCCc1ncc2c(n1)CC[CH]2)c1nnc(C(C)C)[nH]1 + hydrogen atom ([H]),87.6
C-C,[CH2]CN(CNC)c1nnc(C(C)C)[nH]1 + [CH2]c1ncc2c(n1)CCC2,86.6
C-H,CNCN(CCCc1ncc2c(n1)CCC2)c1nnc([C](C)C)[nH]1 + hydrogen atom ([H]),86.2
C-N,methyl radical ([CH3]) + CC(C)c1nnc(N(C[NH])CCCc2ncc3c(n2)CCC3)[nH]1,84.4
N-H,CNCN(CCCc1ncc2c(n1)CCC2)C1=NN=C(C(C)C)[N]1 + hydrogen atom ([H]),84.2
C-N,C[NH] + [CH2]N(CCCc1ncc2c(n1)CCC2)c1nnc(C(C)C)[nH]1,80.4
C-N,CNC[N]c1nnc(C(C)C)[nH]1 + [CH2]CCc1ncc2c(n1)CCC2,79.6
C-N,[CH2]NC + CC(C)c1nnc([N]CCCc2ncc3c(n2)CCC3)[nH]1,70.1

CNCN(c1cc2nocc2c(CN)c1C(C)C)C1CCCC1:

bond,radicals formed,enthalpy of homolysis (kcal/mol)
C-H,CNCN(c1cc2no[c]c2c(CN)c1C(C)C)C1CCCC1 + hydrogen atom ([H]),118.2
C-H,CNCN(c1[c]c2nocc2c(CN)c1C(C)C)C1CCCC1 + hydrogen atom ([H]),114.1
N-H,CNCN(c1cc2nocc2c(C[NH])c1C(C)C)C1CCCC1 + hydrogen atom ([H]),100.6
C-H,[CH2]C(C)c1c(N(CNC)C2CCCC2)cc2nocc2c1CN + hydrogen atom ([H]),98.7
C-H,CNCN(c1cc2nocc2c(CN)c1C(C)C)C1[CH]CCC1 + hydrogen atom ([H]),96.2
C-H,CNCN(c1cc2nocc2c(CN)c1C(C)C)C1C[CH]CC1 + hydrogen atom ([H]),96.0
N-H,C[N]CN(c1cc2nocc2c(CN)c1C(C)C)C1CCCC1 + hydrogen atom ([H]),94.7
C-C,CNCN(c1[c]c(CN)c2conc2c1)C1CCCC1 + isopropyl radical (C[CH]C),92.7
C-H,[CH2]NCN(c1cc2nocc2c(CN)c1C(C)C)C1CCCC1 + hydrogen atom ([H]),92.4
C-C,CNCN(c1cc2nocc2[c]c1C(C)C)C1CCCC1 + [CH2]N,91.4
C-H,CNCN([C]1CCCC1)c1cc2nocc2c(CN)c1C(C)C + hydrogen atom ([H]),90.5
C-H,CN[CH]N(c1cc2nocc2c(CN)c1C(C)C)C1CCCC1 + hydrogen atom ([H]),90.4
C-H,CNCN(c1cc2nocc2c(CN)c1[C](C)C)C1CCCC1 + hydrogen atom ([H]),88.5
C-N,CNC[N]C1CCCC1 + CC(C)c1[c]cc2nocc2c1CN,88.3
C-N,methyl radical ([CH3]) + CC(C)c1c(N(C[NH])C2CCCC2)cc2nocc2c1CN,82.7
C-H,CNCN(c1cc2nocc2c([CH]N)c1C(C)C)C1CCCC1 + hydrogen atom ([H]),76.5
C-N,C[NH] + [CH2]N(c1cc2nocc2c(CN)c1C(C)C)C1CCCC1,76.1
C-C,C[CH]c1c(N(CNC)C2CCCC2)cc2nocc2c1CN + methyl radical ([CH3]),74.0
C-N,[CH2]c1c(C(C)C)c(N(CNC)C2CCCC2)cc2nocc12 + amino radical ([NH2]),69.4
C-N,CNC[N]c1cc2nocc2c(CN)c1C(C)C + [CH]1CCCC1,63.8
C-N,[CH2]NC + CC(C)c1c([N]C2CCCC2)cc2nocc2c1CN,59.9

CNCN(c1ccc(OC(F)(F)F)cc1O)C(C(F)F)N(C)C:

bond,radicals formed,enthalpy of homolysis (kcal/mol)
C-F,CNCN(c1ccc(O[C](F)F)cc1O)C(C(F)F)N(C)C + fluorine atom ([F]),127.0
C-F,CNCN(c1ccc(OC(F)(F)F)cc1O)C([CH]F)N(C)C + fluorine atom ([F]),117.2
C-H,CNCN(c1ccc(OC(F)(F)F)[c]c1O)C(C(F)F)N(C)C + hydrogen atom ([H]),115.7
C-H,CNCN(c1c[c]c(OC(F)(F)F)cc1O)C(C(F)F)N(C)C + hydrogen atom ([H]),115.6
C-O,CNCN(c1[c]cc(OC(F)(F)F)cc1)C(C(F)F)N(C)C + hydroxyl radical ([OH]),113.2
C-O,CNCN(c1cc[c]cc1O)C(C(F)F)N(C)C + [O]C(F)(F)F,110.6
C-H,CNCN(c1[c]cc(OC(F)(F)F)cc1O)C(C(F)F)N(C)C + hydrogen atom ([H]),109.3
C-H,CNCN(c1ccc(OC(F)(F)F)cc1O)C([C](F)F)N(C)C + hydrogen atom ([H]),99.7
C-N,CNC[N]C(C(F)F)N(C)C + Oc1[c]ccc(OC(F)(F)F)c1,99.7
C-H,[CH2]N(C)C(C(F)F)N(CNC)c1ccc(OC(F)(F)F)cc1O + hydrogen atom ([H]),94.2
C-H,[CH2]NCN(c1ccc(OC(F)(F)F)cc1O)C(C(F)F)N(C)C + hydrogen atom ([H]),93.2
N-H,C[N]CN(c1ccc(OC(F)(F)F)cc1O)C(C(F)F)N(C)C + hydrogen atom ([H]),91.2
C-H,CN[CH]N(c1ccc(OC(F)(F)F)cc1O)C(C(F)F)N(C)C + hydrogen atom ([H]),87.3
C-H,CNCN([C](C(F)F)N(C)C)c1ccc(OC(F)(F)F)cc1O + hydrogen atom ([H]),85.6
O-H,CNCN(c1ccc(OC(F)(F)F)cc1[O])C(C(F)F)N(C)C + hydrogen atom ([H]),85.1
C-N,methyl radical ([CH3]) + CN(C)C(C(F)F)N(C[NH])c1ccc(OC(F)(F)F)cc1O,79.6
C-C,CNCN([CH]N(C)C)c1ccc(OC(F)(F)F)cc1O + F[CH]F,79.4
C-O,CNCN(c1ccc([O])cc1O)C(C(F)F)N(C)C + F[C](F)F,79.3
C-N,C[N]C(C(F)F)N(CNC)c1ccc(OC(F)(F)F)cc1O + methyl radical ([CH3]),75.9
C-N,C[NH] + [CH2]N(c1ccc(OC(F)(F)F)cc1O)C(C(F)F)N(C)C,75.4
C-N,CNCN([CH]C(F)F)c1ccc(OC(F)(F)F)cc1O + C[N]C,67.7
C-N,[CH2]NC + CN(C)C([N]c1ccc(OC(F)(F)F)cc1O)C(F)F,60.7
C-N,CNC[N]c1ccc(OC(F)(F)F)cc1O + CN(C)[CH]C(F)F,56.8

CNCN(c1nc(O)n[nH]1)c1ncc(S(C)(=O)=O)o1:

bond,radicals formed,enthalpy of homolysis (kcal/mol)
C-H,CNCN(c1nc(O)n[nH]1)c1n[c]c(S(C)(=O)=O)o1 + hydrogen atom ([H]),121.0
C-O,CNCN(c1n[c]n[nH]1)c1ncc(S(C)(=O)=O)o1 + hydroxyl radical ([OH]),120.1
C-H,[CH2]S(=O)(=O)c1cnc(N(CNC)c2nc(O)n[nH]2)o1 + hydrogen atom ([H]),103.9
C-N,CNC[N]c1nc(O)n[nH]1 + CS(=O)(=O)c1cn[c]o1,103.0
C-N,CNC[N]c1ncc(S(C)(=O)=O)o1 + Oc1n[c][nH]n1,102.5
N-H,C[N]CN(c1nc(O)n[nH]1)c1ncc(S(C)(=O)=O)o1 + hydrogen atom ([H]),97.7
C-H,CN[CH]N(c1nc(O)n[nH]1)c1ncc(S(C)(=O)=O)o1 + hydrogen atom ([H]),94.0
N-H,CNCN(C1=NC(O)=N[N]1)c1ncc(S(C)(=O)=O)o1 + hydrogen atom ([H]),93.9
C-H,[CH2]NCN(c1nc(O)n[nH]1)c1ncc(S(C)(=O)=O)o1 + hydrogen atom ([H]),93.3
C-S,CNCN(c1nc(O)n[nH]1)c1nc[c]o1 + C[S](=O)=O,88.2
O-H,CNCN(c1nc([O])n[nH]1)c1ncc(S(C)(=O)=O)o1 + hydrogen atom ([H]),86.8
C-N,methyl radical ([CH3]) + CS(=O)(=O)c1cnc(N(C[NH])c2nc(O)n[nH]2)o1,85.6
C-N,C[NH] + [CH2]N(c1nc(O)n[nH]1)c1ncc(S(C)(=O)=O)o1,83.5
C-S,CNCN(c1nc(O)n[nH]1)c1ncc([S](=O)=O)o1 + methyl radical ([CH3]),73.8
C-N,[CH2]NC + CS(=O)(=O)c1cnc([N]c2nc(O)n[nH]2)o1,68.0

CNCOC(=O)c1ccc2sncc2c1:

bond,radicals formed,enthalpy of homolysis (kcal/mol)
C-H,CNCOC(=O)c1[c]c2cnsc2cc1 + hydrogen atom ([H]),114.3
C-H,CNCOC(=O)c1[c]cc2sncc2c1 + hydrogen atom ([H]),114.1
C-H,CNCOC(=O)c1c[c]c2sncc2c1 + hydrogen atom ([H]),113.8
C-H,CNCOC(=O)c1ccc2sn[c]c2c1 + hydrogen atom ([H]),110.0
C-C,CNCO[C]=O + [c]1ccc2sncc2c1,107.2
C-O,CNC[O] + O=[C]c1ccc2sncc2c1,101.6
N-H,C[N]COC(=O)c1ccc2sncc2c1 + hydrogen atom ([H]),99.3
C-H,CN[CH]OC(=O)c1ccc2sncc2c1 + hydrogen atom ([H]),97.9
C-H,[CH2]NCOC(=O)c1ccc2sncc2c1 + hydrogen atom ([H]),95.7
C-N,C[NH] + [CH2]OC(=O)c1ccc2sncc2c1,88.6
C-O,[CH2]NC + [O]C(=O)c1ccc2sncc2c1,88.4
C-N,methyl radical ([CH3]) + [NH]COC(=O)c1ccc2sncc2c1,86.5

CNCOC(=O)c1ccnc2ncncc12:

bond,radicals formed,enthalpy of homolysis (kcal/mol)
C-H,CNCOC(=O)c1[c]cnc2ncncc12 + hydrogen atom ([H]),113.0
C-H,CNCOC(=O)c1ccnc2n[c]ncc12 + hydrogen atom ([H]),107.3
C-H,CNCOC(=O)c1c[c]nc2ncncc12 + hydrogen atom ([H]),106.1
C-H,CNCOC(=O)c1ccnc2ncn[c]c12 + hydrogen atom ([H]),104.9
C-C,CNCO[C]=O + [c]1ccnc2ncncc12,100.9
C-O,CNC[O] + O=[C]c1ccnc2ncncc12,100.3
N-H,C[N]COC(=O)c1ccnc2ncncc12 + hydrogen atom ([H]),98.0
C-H,CN[CH]OC(=O)c1ccnc2ncncc12 + hydrogen atom ([H]),96.2
C-H,[CH2]NCOC(=O)c1ccnc2ncncc12 + hydrogen atom ([H]),92.5
C-O,[CH2]NC + [O]C(=O)c1ccnc2ncncc12,88.1
C-N,C[NH] + [CH2]OC(=O)c1ccnc2ncncc12,87.7
C-N,methyl radical ([CH3]) + [NH]COC(=O)c1ccnc2ncncc12,85.4

CNCOC(=O)n1ncnn1:

bond,radicals formed,enthalpy of homolysis (kcal/mol)
C-H,CNCOC(=O)n1n[c]nn1 + hydrogen atom ([H]),121.6
C-O,CNC[O] + O=[C]n1ncnn1,102.7
N-H,C[N]COC(=O)n1ncnn1 + hydrogen atom ([H]),99.0
C-H,CN[CH]OC(=O)n1ncnn1 + hydrogen atom ([H]),97.4
C-N,CNCO[C]=O + C1=N[N]N=N1,97.0
C-H,[CH2]NCOC(=O)n1ncnn1 + hydrogen atom ([H]),95.3
C-O,[CH2]NC + [O]C(=O)n1ncnn1,90.7
C-N,C[NH] + [CH2]OC(=O)n1ncnn1,89.7
C-N,methyl radical ([CH3]) + [NH]COC(=O)n1ncnn1,86.4